Proton affinities (calculated, gas phase, 298.15 K, from a machine-learned potential, ±0.6 kcal/mol):

**CN(C)CC(=O)OCC(F)(F)F**

ion formed: atom, proton affinity (kcal/mol)
C[NH+](C)CC(=O)OCC(F)(F)F: N, 225.1

**COCCc1cccc(-c2cccs2)c1**

C[OH+]CCc1cccc(-c2cccs2)c1: O, 203.7